**Acidities (computed, gas phase, 298.15 K, ±1.8 kJ/mol)**

N#CCOCC#N

{"ion_formed": "N#C[CH-]OCC#N", "atom": "C", "deprotonation_enthalpy_kj_per_mol": 1512.2}

N#CCOCC(F)(F)F

{"ion_formed": "N#C[CH-]OCC(F)(F)F", "atom": "C", "deprotonation_enthalpy_kj_per_mol": 1521.5}

N#CCOCCO

{"ion_formed": "N#CCOCC[O-]", "atom": "O", "deprotonation_enthalpy_kj_per_mol": 1513.5}
{"ion_formed": "N#C[CH-]OCCO", "atom": "C", "deprotonation_enthalpy_kj_per_mol": 1542.0}